Conformers of CC(=O)c1c(/N=N/[C@H]2CCCC[C@H]3SCC[C@H]32)cnc2nnoc12 (computed, isolated molecules, atoms numbered as in the SMILES, hydrogens last, from a machine-learned potential, ±0.4 kJ/mol)

conformer	shape	energy above the lowest (kJ/mol)
1	C1-C2-C4-C5 -115°; C4-C5-N6-N7 21°; N6-N7-C8-C9 113°	0.00
2	C1-C2-C4-C5 -121°; C4-C5-N6-N7 29°; N6-N7-C8-C9 121°	0.74
3	C1-C2-C4-C5 -121°; C4-C5-N6-N7 34°; N6-N7-C8-C9 117°	3.36
4	C1-C2-C4-C5 -149°; C4-C5-N6-N7 -138°; N6-N7-C8-C9 112°	5.27
5	C1-C2-C4-C5 -148°; C4-C5-N6-N7 -140°; N6-N7-C8-C9 -20°	9.91